Calculated positions (Å) and forces (kJ/mol/Å, ±0.9), a distorted molecule. Atoms in the order of the SMILES, hydrogens last

FC(F)(F)OCCc1ccc(C(F)(F)F)cc1

Energy above the relaxed shape: 37.1 kJ/mol

{"atoms": ["F", "C", "F", "F", "O", "C", "C", "C", "C", "C", "C", "C", "F", "F", "F", "C", "C", "H", "H", "H", "H", "H", "H", "H", "H"],
 "positions": [[-2.194, -0.629, 2.913], [-1.342, 0.28, 3.399], [-1.985, 1.426, 3.526], [-0.989, -0.145, 4.619], [-0.287, 0.474, 2.6], [0.556, -0.676, 2.41], [1.575, -0.31, 1.351], [0.961, -0.103, -0.005], [0.858, -1.06, -0.944], [0.308, -0.99, -2.162], [-0.233, 0.244, -2.503], [-0.915, 0.417, -3.827], [-0.857, 1.681, -4.259], [-0.368, -0.354, -4.774], [-2.213, 0.087, -3.762], [-0.184, 1.304, -1.605], [0.413, 1.128, -0.363], [-0.054, -1.52, 2.09], [1.043, -0.912, 3.355], [2.304, -1.12, 1.306], [2.105, 0.587, 1.673], [1.331, -2.114, -0.656], [0.276, -1.808, -2.867], [-0.603, 2.261, -1.878], [0.45, 1.952, 0.335]],
 "forces": [[0.0, 0.0, -0.2], [0.9, -1.2, -0.5], [-0.3, -0.4, 0.3], [-0.7, 1.1, 0.6], [0.9, 0.7, -0.7], [-3.1, 0.9, 0.4], [3.4, -16.8, -11.1], [-33.6, 213.5, 82.3], [259.5, -573.4, 168.3], [-111.0, 106.9, -178.2], [-22.8, 17.2, -36.4], [0.1, 7.4, 2.2], [-1.2, 0.4, -2.1], [0.5, -1.6, 0.0], [-0.5, -0.6, -0.3], [0.8, -1.5, -1.1], [-2.5, 36.2, 21.0], [0.0, -0.6, 0.0], [0.8, -0.9, -1.0], [0.3, -1.5, -1.2], [-3.2, 1.0, -3.7], [-95.1, 211.0, -56.4], [9.2, -5.0, 18.5], [0.1, 0.6, 0.2], [-2.5, 6.3, -1.1]]}

Bond to hydrogen, length, relaxed length, force on H away from its neighbour:
C6–H18 1.089 1.089 0.5
C6–H19 1.089 1.089 -0.3
C7–H20 1.091 1.091 1.4
C7–H21 1.091 1.091 -1.8
C9–H22 1.191 1.081 -238.2
C10–H23 1.080 1.080 -8.6
C16–H24 1.080 1.080 0.4
C17–H25 1.081 1.081 4.0